**Electron affinities of radicals, computed (isolated molecules, 298.15 K, from a machine-learned potential, ±0.7 kcal/mol)**

radical,anion,electron affinity (kcal/mol)
COC(=O)N1CCC(N(C)C)[CH]C1=O,COC(=O)N1CCC(N(C)C)[CH-]C1=O,48.3
C=C(C)C(=O)[CH]C(=O)SC,C=C(C)C(=O)[CH-]C(=O)SC,69.7
CP(C)c1cnc2c(C(=O)OC(C)([S])S(N)(=O)=O)[nH]cc2c1,CP(C)c1cnc2c(C(=O)OC(C)([S-])S(N)(=O)=O)[nH]cc2c1,75.8
CP(C)c1cnc2c(C(=O)OC(C)(S)S([NH])(=O)=O)[nH]cc2c1,CP(C)c1cnc2c(C(=O)OC(C)(S)S([NH-])(=O)=O)[nH]cc2c1,82.3
CP(C)c1cnc2c(c1)=C[N]C=2C(=O)OC(C)(S)S(N)(=O)=O,CP(C)c1cnc2c(C(=O)OC(C)(S)S(N)(=O)=O)[n-]cc2c1,85.0